Computed reaction enthalpies from bond strengths (isolated molecules, 298.15 K, bond dissociation enthalpies in kJ/mol, from a machine-learned potential, ±1.9 kJ/mol)

CC(=N)CC(=O)O + water, O -> CC(CC(=O)O)=NO + hydrogen, [H][H]
Broken: N-H in CC(=N)CC(=O)O 389, O-H in water, O 496
Formed: N-O in CC(CC(=O)O)=NO 263, H-H in hydrogen, [H][H] 435
ΔH = 885 - 698 = 187 kJ/mol

CC(=N)CC(C)=O + hydrogen bromide, Br -> CC(=O)CBr + CC=N
Broken: C-C in CC(=N)CC(C)=O 345, Br-H in hydrogen bromide, Br 365
Formed: C-Br in CC(=O)CBr 262, C-H in CC=N 397
ΔH = 710 - 659 = 51 kJ/mol